Bonds broken and formed, computed (isolated molecules, 298.15 K, bond dissociation enthalpies in kJ/mol, from a machine-learned potential, ±2 kJ/mol):

O=C(C[N+](=O)[O-])OCS + O (water) -> O=C(O)OCS + C[N+](=O)[O-] (nitromethane): ΔH -26.1 kJ/mol
  broken: C-C in O=C(C[N+](=O)[O-])OCS 370.4, O-H in O (water) 496.4
  formed: C-O in O=C(O)OCS 470.2, C-H in C[N+](=O)[O-] (nitromethane) 422.7

C=NOC(=O)CC(F)F + N (ammonia) -> C=NN + O=C(O)CC(F)F: ΔH -59.1 kJ/mol
  broken: N-O in C=NOC(=O)CC(F)F 214.8, N-H in N (ammonia) 448.6
  formed: N-N in C=NN 256.2, O-H in O=C(O)CC(F)F 466.3